Computed bonds broken and formed (isolated molecules, 298.15 K, bond dissociation enthalpies in kJ/mol, from a machine-learned potential, ±2 kJ/mol):

C=CC=C(C=O)C(=O)O + [H][H] → O + C=CC=C(C=O)C=O
Broken: O-C in C=CC=C(C=O)C(=O)O 459.1, H-H in [H][H] 435.4
Formed: O-H in O 496.4, C-H in C=CC=C(C=O)C=O 375.0
ΔH = 894.5 - 871.4 = 23.1 kJ/mol

C=CC(OCC=CBr)C1CC1 + S → C=CS + BrC=CCOCC1CC1
Broken: C-C in C=CC(OCC=CBr)C1CC1 401.4, S-H in S 380.5
Formed: C-S in C=CS 360.7, C-H in BrC=CCOCC1CC1 391.7
ΔH = 781.9 - 752.4 = 29.5 kJ/mol

O=C(CO)N=CC1CO1 + [H][H] → C1CO1 + C=NC(=O)CO
Broken: C-C in O=C(CO)N=CC1CO1 411.0, H-H in [H][H] 435.4
Formed: C-H in C1CO1 434.8, C-H in C=NC(=O)CO 412.4
ΔH = 846.4 - 847.2 = -0.8 kJ/mol